Isomers of C14H18O2 (calculated, isolated molecules, 298.15 K, machine-learned potential, ±0.3 kcal/mol):

isomer	enthalpy above the lowest of these (kcal/mol)
COc1ccc(/C(=C\CCO)C2CC2)cc1	0.1
COc1ccc(/C(=C/CCO)C2CC2)cc1	0.0